**Acidities, computed (isolated molecules, 298.15 K, machine-learned potential, ±0.03 eV)**

Sc1ccc2nc(Br)[nH]c2c1:

ion formed: atom, deprotonation enthalpy (eV)
Sc1ccc2nc(Br)[n-]c2c1: N, 14.172
[S-]c1ccc2nc(Br)[nH]c2c1: S, 14.527

Sc1ccc2nc(Cc3ccccc3)[nH]c2c1:

Sc1ccc2nc(Cc3ccccc3)[n-]c2c1: N, 14.518
[S-]c1ccc2nc(Cc3ccccc3)[nH]c2c1: S, 14.715